Reaction enthalpies from bond strengths, calculated (isolated molecules, 298.15 K, bond dissociation enthalpies in kJ/mol, ±2 kJ/mol)

CS(=O)(=O)N1CCOC(N)C1 + O → CS(=O)(=O)O + NC1CNCCO1; broken S-N in CS(=O)(=O)N1CCOC(N)C1 300.4, O-H in O 496.4; formed S-O in CS(=O)(=O)O 378.3, N-H in NC1CNCCO1 397.5; ΔH 796.8 - 775.8 = 21.0 kJ/mol